Bond lengths and angles of O=C(Nc1nnn[nH]1)c1nnsn1 (computed, gas phase, atoms numbered as in the SMILES, hydrogens last)

bond: length (Å)
O1=C2: 1.212
C2-N3: 1.363
N3-C4: 1.377
C4:N5: 1.310
N5:N6: 1.363
N6:N7: 1.286
N7:N8: 1.350
C2-C9: 1.494
C9:N10: 1.366
N10:N11: 1.294
N11:S12: 1.654
S12:N13: 1.610
N8:C4: 1.336
N13:C9: 1.317

angle: value (degrees)
O1-C2-N3: 124.2
O1-C2-C9: 122.9
N3-C2-C9: 112.9
C2-N3-C4: 122.9
N3-C4-N5: 124.7
N3-C4-N8: 125.5
N5-C4-N8: 109.8
C4-N5-N6: 104.8
N5-N6-N7: 111.5
N6-N7-N8: 106.3
N7-N8-C4: 107.7
C2-C9-N10: 120.0
C2-C9-N13: 122.3
N10-C9-N13: 117.6